Bridge cut from germanium, Ge57H80, heated, 1.5 ps at each temperature, calculated

{"temperature (K)": "300", "bonds left from before heating": "100%", "pieces": "1", "outcome": "holds its shape"}
{"temperature (K)": "700", "bonds left from before heating": "100%", "pieces": "1", "outcome": "holds its shape"}
{"temperature (K)": "1100", "bonds left from before heating": "100%", "pieces": "1", "outcome": "holds its shape"}
{"temperature (K)": "1600", "bonds left from before heating": "100%", "pieces": "1", "outcome": "bends but holds"}
{"temperature (K)": "2200", "bonds left from before heating": "96%", "pieces": "3", "outcome": "loses a piece"}

Pieces at the end of 2200 K: Ge57H77, H2 (hydrogen) and H

---

Octopus cut from table salt, Na26Cl26

Root-mean-square spreads of the atoms along three axes (Å): as cut 5.4 × 3.8 × 2.0, relaxed 4.5 × 2.8 × 2.2

Energy released: 27.6 eV, ±2%

As cut (Å):
Cl (-10.99, 5.48, -2.74); Cl (-8.26, -2.74, -2.74); Na (-8.24, -2.77, -0.01); Na (-8.29, 2.74, -0.00); Na (-8.24, 5.52, -2.73); Cl (-8.27, 5.50, -0.01); Cl (-5.54, -2.71, 0.01); Na (-5.50, 0.02, -0.02); Cl (-5.47, 2.75, 0.01); Na (-5.49, 2.77, 2.75); Cl (-2.75, 0.00, 0.01); Na (-2.78, 0.01, 2.77); Na (-2.78, 2.73, -0.02); Cl (-2.75, 5.50, 0.03); Cl (-2.70, 8.27, -2.74); Na (-2.75, 8.22, 0.02); Na (-2.76, 11.00, -2.78); Cl (0.06, -2.77, -0.00); Na (0.00, -2.76, 2.72); Cl (0.04, -0.02, -2.78); Na (0.02, 0.00, 0.02); Cl (0.03, 0.04, 2.72); Na (0.01, 2.79, -2.76); Cl (-0.01, 2.75, -0.02); Na (-0.01, 2.75, 2.73); Na (-0.02, 5.51, 0.01); Na (2.73, -5.48, 2.74); Na (2.72, -2.77, -0.00); Cl (2.75, -2.72, 2.77); Na (2.77, 0.02, -2.74); Cl (2.78, -0.04, -0.01); Na (2.78, -0.01, 2.74); Cl (2.74, 2.74, -2.76); Na (2.69, 2.76, -0.01); Cl (2.78, 2.75, 2.80); Cl (2.74, 5.50, 0.01); Na (2.74, 5.51, 2.76); Na (2.75, 8.28, -0.02); Cl (2.75, 8.24, 2.78); Cl (5.49, -5.53, 2.75); Cl (5.49, -2.79, -0.04); Na (5.52, -0.02, 0.02); Cl (5.48, 2.77, 0.02); Na (5.52, 2.74, 2.73); Cl (5.48, 8.23, -0.02); Cl (8.26, -2.75, -2.76); Na (8.27, -2.76, -0.04); Na (8.22, 2.72, 0.06); Cl (8.25, 2.75, 2.77); Cl (8.25, 5.49, 0.03); Cl (11.00, -2.75, -5.49); Na (11.01, -2.76, -2.76)

Relaxed (Å):
Cl (-7.27, 5.31, 1.89); Cl (-5.84, 0.69, 2.57); Na (-3.92, -0.94, 3.14); Na (-5.88, 3.23, 2.49); Na (-6.15, 7.62, 1.45); Cl (-3.56, 7.70, 1.62); Cl (-3.69, -2.09, 0.79); Na (-4.05, 0.72, 0.52); Cl (-4.28, 3.53, 0.26); Na (-2.38, 5.42, 1.10); Cl (-3.10, 0.60, -1.99); Na (-3.16, -2.06, -1.75); Na (-2.51, 3.21, -1.89); Cl (-1.99, 5.88, -1.58); Cl (-6.15, 7.49, -1.21); Na (-3.59, 7.86, -1.00); Na (-6.37, 5.01, -0.55); Cl (-0.62, -2.46, -1.63); Na (-0.96, -1.44, 0.87); Cl (0.14, -0.04, -5.19); Na (-0.43, 0.09, -2.59); Cl (-1.98, 0.67, 2.32); Na (1.13, 2.33, -4.98); Cl (0.02, 2.92, -2.69); Na (0.24, 1.92, 1.81); Na (0.55, 5.04, -1.16); Na (3.51, -2.99, 3.03); Na (1.95, -2.55, -0.69); Cl (1.19, -2.40, 2.06); Na (2.60, -0.77, -4.75); Cl (1.14, 0.38, -0.29); Na (3.09, -0.24, 1.55); Cl (3.50, 1.65, -4.21); Na (2.84, 2.00, -1.67); Cl (2.57, 2.02, 2.96); Cl (3.11, 4.58, -0.83); Na (2.81, 4.40, 1.86); Na (5.59, 3.88, -0.29); Cl (0.07, 4.56, 1.44); Cl (4.86, -0.85, 3.66); Cl (4.45, -2.60, 0.61); Na (7.94, 1.24, -0.25); Cl (5.01, 1.15, -0.13); Na (5.25, 1.79, 3.10); Cl (8.19, 3.83, -0.50); Cl (7.89, -1.30, -0.67); Na (6.64, -1.16, 1.67); Na (8.03, 3.83, 2.08); Cl (7.82, 1.25, 2.47); Cl (5.47, 4.42, 2.38); Cl (3.40, -2.30, -2.90); Na (5.44, -1.36, -1.56)

---

Snake cut from silicon, H18Si13, heated, 1.5 ps at each temperature

| temperature (K) | bonds left from before heating | pieces | outcome |
| --- | --- | --- | --- |
| 300 | 100% | 1 | bends but holds |
| 700 | 100% | 1 | bends but holds |
| 1100 | 100% | 1 | bends but holds |
| 1600 | 100% | 1 | bends but holds |
| 2200 | 100% | 1 | bends but holds |

---

Starfish cut from zinc sulfide, Zn14S14

Root-mean-square spreads of the atoms along three axes (Å): as cut 3.7 × 3.1 × 1.3, relaxed 2.6 × 2.3 × 1.7

Energy released: 20.5 eV, ±2%

As cut (Å):
S -9.39 1.34 1.33
Zn -8.05 0.00 2.70
S -6.74 -1.32 1.38
Zn -5.36 0.02 -0.05
S -4.02 -4.03 1.36
S -4.03 1.35 1.34
S -4.05 6.73 1.30
Zn -2.70 -5.36 2.70
Zn -2.69 -2.70 0.02
Zn -2.66 0.00 2.72
Zn -2.68 2.72 -0.02
Zn -2.71 5.39 2.69
S -1.36 -6.75 1.37
S -1.35 -1.34 1.32
S -1.34 1.32 -1.34
S -1.35 1.35 4.03
S -1.37 4.06 1.36
Zn -0.02 -2.73 2.73
Zn -0.01 -0.00 -0.03
Zn 0.01 2.70 2.66
S 1.32 -1.35 -1.32
S 1.38 1.36 1.32
Zn 2.68 -2.70 0.02
Zn 2.70 -0.00 2.66
Zn 2.72 2.68 -0.01
S 4.05 -1.36 1.35
S 4.03 4.02 1.35
Zn 5.42 5.39 0.02

Relaxed (Å):
S -5.41 -0.01 2.17
Zn -4.85 -1.49 0.55
S -4.31 -0.18 -1.42
Zn -4.62 1.19 0.32
S -3.80 -3.41 0.03
S -3.62 2.97 1.31
S -3.56 5.27 4.56
Zn -2.18 -3.06 1.50
Zn -2.51 -1.56 -0.90
Zn -3.30 0.78 2.73
Zn -1.58 3.03 0.37
Zn -2.43 4.29 3.00
S -0.44 -4.36 2.01
S -1.84 -0.69 1.54
S -0.81 1.88 -1.39
S -1.77 1.27 4.44
S -0.37 4.07 2.04
Zn -0.76 -0.76 4.15
Zn -0.11 0.09 0.10
Zn -0.22 1.97 2.93
S -0.21 -1.75 -1.32
S 1.42 0.70 1.88
Zn 0.56 -2.99 0.37
Zn 0.48 -2.56 3.33
Zn 2.42 2.34 0.88
S 2.24 -2.88 1.87
S 2.98 3.66 -0.73
Zn 1.07 2.95 -1.40